## Reaction thermochemistry, computed (gas phase, 298.15 K, ±1.8 to 4 kJ/mol)

reaction,heat of reaction (kJ/mol),Gibbs energy of reaction (kJ/mol)
N#Cc1cccnc1F + O[N+](=O)[O-] (nitric acid) = N#Cc1ccc([N+](=O)[O-])nc1F + O (water),-103,-98
N#Cc1cccnc1F + C (methane) = C#N (hydrogen cyanide) + Cc1cccnc1F,18,15
N#Cc1cccnc1F + ClCl (chlorine) = N#Cc1cc(Cl)cnc1F + Cl (hydrogen chloride),-110,-108
N#Cc1cccnc1F + ClCl (chlorine) = N#Cc1ccc(Cl)nc1F + Cl (hydrogen chloride),-121,-119
Clc1ccccc1Cl + O[N+](=O)[O-] (nitric acid) = O=[N+]([O-])c1cccc(Cl)c1Cl + O (water),-92,-88
Clc1ccccc1Cl + ClCl (chlorine) = Clc1cccc(Cl)c1Cl + Cl (hydrogen chloride),-111,-109
Clc1ccccc1Cl + O[N+](=O)[O-] (nitric acid) = O=[N+]([O-])c1ccc(Cl)c(Cl)c1 + O (water),-119,-115
Clc1ccccc1Cl + ClCl (chlorine) = Clc1ccc(Cl)c(Cl)c1 + Cl (hydrogen chloride),-118,-118
Brc1cccs1 (2-bromothiophene) + ClCl (chlorine) = Clc1ccc(Br)s1 + Cl (hydrogen chloride),-104,-103
Brc1cccs1 (2-bromothiophene) + O[N+](=O)[O-] (nitric acid) = O=[N+]([O-])c1ccc(Br)s1 + O (water),-108,-103
Brc1cccs1 (2-bromothiophene) + O[N+](=O)[O-] (nitric acid) = O=[N+]([O-])c1ccsc1Br + O (water),-103,-97
Brc1cccs1 (2-bromothiophene) + Cl (hydrogen chloride) = Clc1cccs1 (2-chlorothiophene) + Br (hydrogen bromide),7,7
N=CCCF + ClCl (chlorine) = N=CCC(F)Cl + Cl (hydrogen chloride),-126,-125
N=CCCF + C (methane) = C=N + CCCF,34,27
N=CCCF + C (methane) = CC=N + CCF,10,2
N=CCCF + ClCl (chlorine) = N=CC(Cl)CF + Cl (hydrogen chloride),-112,-109
Cc1cccc(C=O)c1C(F)(F)F + OO (hydrogen peroxide) = Cc1cccc(C(=O)O)c1C(F)(F)F + O (water),-357,-351
Cc1cccc(C=O)c1C(F)(F)F + O[N+](=O)[O-] (nitric acid) = Cc1c([N+](=O)[O-])ccc(C=O)c1C(F)(F)F + O (water),-100,-94
Cc1cccc(C=O)c1C(F)(F)F + NO (hydroxylamine) = Cc1cccc(C=NO)c1C(F)(F)F + O (water),-56,-50
Cc1cccc(C=O)c1C(F)(F)F + CO (methanol) = COC(O)c1cccc(C)c1C(F)(F)F,-37,18
CC(=O)c1cccc(NCN)c1 + O[N+](=O)[O-] (nitric acid) = CC(=O)c1cccc(NCN)c1[N+](=O)[O-] + O (water),-107,-99
CC(=O)c1cccc(NCN)c1 + ClCl (chlorine) = CC(=O)c1cccc(NCN)c1Cl + Cl (hydrogen chloride),-103,-101
CC(=O)c1cccc(NCN)c1 + ClCl (chlorine) = NCNc1cccc(C(=O)CCl)c1 + Cl (hydrogen chloride),-101,-97
CC(=O)c1cccc(NCN)c1 + O[N+](=O)[O-] (nitric acid) = CC(=O)c1ccc([N+](=O)[O-])c(NCN)c1 + O (water),-131,-124
C#CCC=[O+][O-] + ClCl (chlorine) = C#CC(Cl)C=[O+][O-] + Cl (hydrogen chloride),-86,-84
C#CCC=[O+][O-] + [H][H] (hydrogen) = C=CCC=[O+][O-],-172,-136
C#CCC=[O+][O-] + C (methane) = C#C (acetylene) + CCC=[O+][O-],21,21
C#CCC=[O+][O-] + C (methane) = C#CCC (ethylacetylene) + C=[O+][O-],46,38